## Calculated enthalpies of isomers (isolated molecules, 298.15 K)

### C8H15NO (±0.8 kJ/mol)

| isomer | ΔH relative to the lowest isomer listed (kJ/mol) |
| --- | --- |
| C[C@@H]1CCC(=O)[C@H](CN)C1 | 0 |
| C[C@@H]1CCC(=O)[C@@H](CN)C1 | 6 |

### C7H9NO (±0.8 kJ/mol)

| isomer | ΔH relative to the lowest isomer listed (kJ/mol) |
| --- | --- |
| C#CCCC(=O)/C=C\N | 0 |
| C#CCCC(=O)/C=C/N | 20 |

### C9H10O (±0.8 kJ/mol)

| isomer | ΔH relative to the lowest isomer listed (kJ/mol) |
| --- | --- |
| C#C[C@@H]1CCC[C@@H](C#C)O1 | 0 |
| C#C[C@@H]1CCC[C@H](C#C)O1 | 3 |

### C9H11FN2O2 (±3 kJ/mol)

| isomer | ΔH relative to the lowest isomer listed (kJ/mol) |
| --- | --- |
| CC(=O)Nc1cc(F)cc(CCO)n1 | 0 |
| O=C(NCCO)Nc1ccc(F)cc1 | 18 |
| NC[C@@H](Nc1ccc(F)cc1)C(=O)O | 27 |
| COCNC(=O)Nc1ccc(F)cc1 | 46 |
| Cc1cc(C(=O)O)c(F)c(N(C)C)n1 | 50 |
| N#C[C@@]1(C=O)C[C@H]2CCOC[C@@]2(F)N1 | 138 |
| CCc1cc(C=O)c(N)c(NO)c1F | 198 |
| CO[C@@H]1CO[C@@H]2c3cn[nH]c3C[C@@]21F | 216 |

### C15H11FN4O (±1.3 kJ/mol)

| isomer | ΔH relative to the lowest isomer listed (kJ/mol) |
| --- | --- |
| F[C@@H]1c2nnncc2C[C@H]1Oc1ccc2ccncc2c1 | 0 |
| F[C@@H]1c2nnncc2C[C@@H]1Oc1ccc2ccncc2c1 | 9 |

### C7H7NO4 (±0.9 kJ/mol)

| isomer | ΔH relative to the lowest isomer listed (kJ/mol) |
| --- | --- |
| CC(=O)OC(=O)/C=C/[C@@H](O)C#N | 0 |
| CC(=O)OC(=O)/C=C\[C@@H](O)C#N | 0 |